**Enthalpies of isomers (computed, gas phase, 298.15 K)**

C14H23N3O (±0.8 kcal/mol):

isomer	ΔH relative to the lowest isomer listed (kcal/mol)
C[C@@H]([C@@H]1C[C@H](O)CNc2cncnc21)C(C)(C)C	0.0
c1cnn(CCC[C@@H]2CO[C@H]3CCNC[C@@H]3C2)c1	16.2
C[C@@H](c1cc[nH]n1)N1CCC[C@@H]2CCCCO[C@@H]21	17.6
CN(C)[C@@H]1C[C@](NO)(N(C)C)Cc2ccccc21	48.4

C7H10N2O4 (±0.2 kcal/mol):

isomer	ΔH relative to the lowest isomer listed (kcal/mol)
CC(=O)N/C=N\C(=O)COC(C)=O	0.0
CC(=O)N/C=N/C(=O)COC(C)=O	2.2